**Isomers of C8H15ClO2S (calculated, isolated molecules, 298.15 K, from a machine-learned potential, ±0.5 kcal/mol)**

{"isomer": "CS(=O)(=O)CC[C@H](Cl)C1CCC1", "enthalpy_above_the_lowest_of_these_kcal_per_mol": 22.8}
{"isomer": "CS(=O)(=O)[C@@H]1CC[C@@H](CCl)CC1", "enthalpy_above_the_lowest_of_these_kcal_per_mol": 0.0}